Conformers, computed (gas phase, atoms numbered as in the SMILES, hydrogens last, ±0.1 kcal/mol):

N/C=C/C=C/S

conformer,shape,relative energy (kcal/mol)
1,H7-N1-C2-C3 152°; C2-C3-C4-C5 -180°; C4-C5-S6-H13 -137°,0.00
2,H7-N1-C2-C3 150°; C2-C3-C4-C5 -180°; C4-C5-S6-H13 1°,0.27
3,H7-N1-C2-C3 147°; C2-C3-C4-C5 -32°; C4-C5-S6-H13 143°,2.35

N/C=C\C=C/S

conformer,shape,relative energy (kcal/mol)
1,H7-N1-C2-C3 -161°; C2-C3-C4-C5 51°; C4-C5-S6-H13 14°,0.00
2,H7-N1-C2-C3 -23°; C2-C3-C4-C5 175°; C4-C5-S6-H13 178°,0.11
3,H7-N1-C2-C3 26°; C2-C3-C4-C5 -167°; C4-C5-S6-H13 16°,0.31
4,H7-N1-C2-C3 -23°; C2-C3-C4-C5 52°; C4-C5-S6-H13 178°,1.45
5,H7-N1-C2-C3 153°; C2-C3-C4-C5 50°; C4-C5-S6-H13 167°,1.74

N/C=C\C=C\S

conformer,shape,relative energy (kcal/mol)
1,H7-N1-C2-C3 -24°; C2-C3-C4-C5 177°; C4-C5-S6-H13 -2°,0.00
2,H7-N1-C2-C3 -24°; C2-C3-C4-C5 177°; C4-C5-S6-H13 178°,0.19
3,H7-N1-C2-C3 21°; C2-C3-C4-C5 30°; C4-C5-S6-H13 -142°,0.93
4,H7-N1-C2-C3 153°; C2-C3-C4-C5 31°; C4-C5-S6-H13 3°,1.02
5,H7-N1-C2-C3 -155°; C2-C3-C4-C5 47°; C4-C5-S6-H13 4°,2.89

COc1nnc(NCc2ccccc2)c(B(O)O)c1P(C)C

conformer,shape,relative energy (kcal/mol)
1,C1-O2-C3-N4 0°; N5-C6-N7-C8 11°; C6-N7-C8-C9 74°; N7-C8-C9-C10 79°; C6-C15-B16-O17 159°,0.00
2,C1-O2-C3-N4 1°; N5-C6-N7-C8 18°; C6-N7-C8-C9 76°; N7-C8-C9-C10 -93°; C6-C15-B16-O17 73°,0.53
3,C1-O2-C3-N4 1°; N5-C6-N7-C8 23°; C6-N7-C8-C9 71°; N7-C8-C9-C10 79°; C6-C15-B16-O17 -98°,1.67
4,C1-O2-C3-N4 -3°; N5-C6-N7-C8 -4°; C6-N7-C8-C9 77°; N7-C8-C9-C10 36°; C6-C15-B16-O17 99°,3.95
5,C1-O2-C3-N4 1°; N5-C6-N7-C8 -21°; C6-N7-C8-C9 -73°; N7-C8-C9-C10 94°; C6-C15-B16-O17 55°; hydrogen bond N7-H···O17 2.14 Å,6.56

N[C@@]1(CO)C[C@@H](CCO)CS1

conformer,shape,relative energy (kcal/mol)
1,H12-N1-C2-C3 -176°; N1-C2-C3-O4 56°; C2-C3-O4-H16 -41°; C5-C6-C7-C8 -66°; C6-C7-C8-O9 -59°; hydrogen bond O4-H···N1 2.23 Å,0.00
2,H12-N1-C2-C3 168°; N1-C2-C3-O4 -65°; C2-C3-O4-H16 -65°; C5-C6-C7-C8 -178°; C6-C7-C8-O9 177°,0.10
3,H12-N1-C2-C3 -176°; N1-C2-C3-O4 56°; C2-C3-O4-H16 -42°; C5-C6-C7-C8 -180°; C6-C7-C8-O9 64°; hydrogen bond O4-H···N1 2.24 Å,0.12
4,H12-N1-C2-C3 59°; N1-C2-C3-O4 -177°; C2-C3-O4-H16 54°; C5-C6-C7-C8 -56°; C6-C7-C8-O9 -173°,1.37
5,H12-N1-C2-C3 68°; N1-C2-C3-O4 58°; C2-C3-O4-H16 -178°; C5-C6-C7-C8 47°; C6-C7-C8-O9 59°; hydrogen bond O9-H···N1 1.92 Å,1.38

C=CCC1=CCC[C@@H]1c1ccc(OC)cc1

conformer,shape,relative energy (kcal/mol)
1,C1-C2-C3-C4 -115°; C2-C3-C4-C5 -120°; C7-C8-C9-C10 -57°; C11-C12-O13-C14 1°,0.00
2,C1-C2-C3-C4 118°; C2-C3-C4-C5 -9°; C7-C8-C9-C10 116°; C11-C12-O13-C14 0°,0.06
3,C1-C2-C3-C4 -119°; C2-C3-C4-C5 8°; C7-C8-C9-C10 -63°; C11-C12-O13-C14 179°,0.11
4,C1-C2-C3-C4 118°; C2-C3-C4-C5 -120°; C7-C8-C9-C10 114°; C11-C12-O13-C14 0°,0.14
5,C1-C2-C3-C4 118°; C2-C3-C4-C5 -9°; C7-C8-C9-C10 116°; C11-C12-O13-C14 -179°,0.23